Calculated conformers (gas phase, atoms numbered as in the SMILES, hydrogens last, ±0.4 kJ/mol):

**C/C(=C\c1ccc([N+](=O)[O-])cc1)P(C)C**

conformer: shape, ΔE (kJ/mol)
- 1: C2-C3-C4-C5 38°; C6-C7-N8-O9 -180°; C1-C2-P13-C14 -63°, 0.00
- 2: C2-C3-C4-C5 41°; C6-C7-N8-O9 -179°; C1-C2-P13-C14 -42°, 1.26

**C=C[C@@H](OCCN)[P@@](CCOC(F)(F)F)c1cc(C)nnc1Cl**

- 1: C1-C2-C3-O4 -6°; C2-C3-O4-C5 -78°; C3-O4-C5-C6 176°; O4-C5-C6-N7 -60°; C5-C6-N7-H32 73°, 0.00
- 2: C1-C2-C3-O4 127°; C2-C3-O4-C5 -66°; C3-O4-C5-C6 -170°; O4-C5-C6-N7 65°; C5-C6-N7-H32 178°, 6.03
- 3: C1-C2-C3-O4 111°; C2-C3-O4-C5 72°; C3-O4-C5-C6 -162°; O4-C5-C6-N7 67°; C5-C6-N7-H32 -62°, 10.67
- 4: C1-C2-C3-O4 135°; C2-C3-O4-C5 -69°; C3-O4-C5-C6 105°; O4-C5-C6-N7 175°; C5-C6-N7-H32 60°, 11.51
- 5: C1-C2-C3-O4 135°; C2-C3-O4-C5 -66°; C3-O4-C5-C6 -74°; O4-C5-C6-N7 -59°; C5-C6-N7-H32 -57°, 14.75

**C=C[C@@H](OCCN)[P@](CCOC(F)(F)F)c1cc(C)nnc1Cl**

- 1: C1-C2-C3-O4 -4°; C2-C3-O4-C5 -84°; C3-O4-C5-C6 172°; O4-C5-C6-N7 -63°; C5-C6-N7-H32 68°, 0.00
- 2: C1-C2-C3-O4 -1°; C2-C3-O4-C5 -125°; C3-O4-C5-C6 -166°; O4-C5-C6-N7 68°; C5-C6-N7-H32 72°, 0.31
- 3: C1-C2-C3-O4 -16°; C2-C3-O4-C5 -77°; C3-O4-C5-C6 177°; O4-C5-C6-N7 178°; C5-C6-N7-H32 165°, 5.78
- 4: C1-C2-C3-O4 139°; C2-C3-O4-C5 -83°; C3-O4-C5-C6 -92°; O4-C5-C6-N7 70°; C5-C6-N7-H32 81°, 8.08
- 5: C1-C2-C3-O4 135°; C2-C3-O4-C5 -76°; C3-O4-C5-C6 -171°; O4-C5-C6-N7 62°; C5-C6-N7-H32 177°, 11.28

**C=C(C)C[C@@](N)(O)CCO**

- 1: C1-C2-C4-C5 86°; C2-C4-C5-N6 -176°; C4-C5-N6-H18 56°; C4-C5-O7-H20 51°; C4-C5-C8-C9 59°; hydrogen bond O10-H···N6 1.99 Å, 0.00
- 2: C1-C2-C4-C5 96°; C2-C4-C5-N6 -61°; C4-C5-N6-H18 173°; C4-C5-O7-H20 168°; C4-C5-C8-C9 60°; hydrogen bond O10-H···N6 1.99 Å, 1.10
- 3: C1-C2-C4-C5 97°; C2-C4-C5-N6 -61°; C4-C5-N6-H18 168°; C4-C5-O7-H20 166°; C4-C5-C8-C9 167°; hydrogen bond O7-H···O10 1.98 Å, 2.36
- 4: C1-C2-C4-C5 119°; C2-C4-C5-N6 70°; C4-C5-N6-H18 175°; C4-C5-O7-H20 83°; C4-C5-C8-C9 -55°; hydrogen bond O7-H···O10 1.91 Å, 6.73
- 5: C1-C2-C4-C5 117°; C2-C4-C5-N6 71°; C4-C5-N6-H18 59°; C4-C5-O7-H20 79°; C4-C5-C8-C9 -58°; hydrogen bond O7-H···O10 1.96 Å, 6.97

**CC(C)/C=C/C(=O)COc1ccccc1**

- 1: C1-C2-C4-C5 -120°; C4-C5-C6-O7 6°; C5-C6-C8-O9 22°; C6-C8-O9-C10 69°; C8-O9-C10-C11 2°, 0.00
- 2: C1-C2-C4-C5 121°; C4-C5-C6-O7 4°; C5-C6-C8-O9 23°; C6-C8-O9-C10 71°; C8-O9-C10-C11 0°, 0.15
- 3: C1-C2-C4-C5 119°; C4-C5-C6-O7 -168°; C5-C6-C8-O9 35°; C6-C8-O9-C10 64°; C8-O9-C10-C11 5°, 1.23
- 4: C1-C2-C4-C5 3°; C4-C5-C6-O7 -168°; C5-C6-C8-O9 40°; C6-C8-O9-C10 67°; C8-O9-C10-C11 2°, 3.32

**CC(C)/C=C\C(=O)COc1ccccc1**

- 1: C1-C2-C4-C5 137°; C4-C5-C6-O7 27°; C5-C6-C8-O9 29°; C6-C8-O9-C10 68°; C8-O9-C10-C11 3°, 0.00
- 2: C1-C2-C4-C5 -148°; C4-C5-C6-O7 -10°; C5-C6-C8-O9 25°; C6-C8-O9-C10 71°; C8-O9-C10-C11 179°, 1.15
- 3: C1-C2-C4-C5 -124°; C4-C5-C6-O7 12°; C5-C6-C8-O9 24°; C6-C8-O9-C10 70°; C8-O9-C10-C11 1°, 1.78
- 4: C1-C2-C4-C5 -138°; C4-C5-C6-O7 4°; C5-C6-C8-O9 29°; C6-C8-O9-C10 69°; C8-O9-C10-C11 1°, 2.01
- 5: C1-C2-C4-C5 -91°; C4-C5-C6-O7 15°; C5-C6-C8-O9 13°; C6-C8-O9-C10 179°; C8-O9-C10-C11 2°, 4.50